**Computed acidities of CC=CS(C)=O (gas phase, 298.15 K, ±1.8 kJ/mol)**

| ion formed | atom | deprotonation enthalpy (kJ/mol) |
| --- | --- | --- |
| [CH2-]S(=O)C=CC | C | 1564.4 |